# Conformers (calculated, gas phase, atoms numbered as in the SMILES, hydrogens last, ±0.1 kcal/mol)

## CC(C)/C=C(\O)CCN

conformer: shape, relative energy (kcal/mol)
1: C1-C2-C4-C5 121°; C4-C5-O6-H18 -166°; C4-C5-C7-C8 129°; C5-C7-C8-N9 68°; C7-C8-N9-H23 73°; hydrogen bond O6-H···N9 1.88 Å, 0.00
2: C1-C2-C4-C5 62°; C4-C5-O6-H18 167°; C4-C5-C7-C8 -130°; C5-C7-C8-N9 -68°; C7-C8-N9-H23 168°; hydrogen bond O6-H···N9 1.87 Å, 1.60
3: C1-C2-C4-C5 121°; C4-C5-O6-H18 0°; C4-C5-C7-C8 110°; C5-C7-C8-N9 -67°; C7-C8-N9-H23 178°, 3.45
4: C1-C2-C4-C5 120°; C4-C5-O6-H18 1°; C4-C5-C7-C8 -112°; C5-C7-C8-N9 -179°; C7-C8-N9-H23 -57°, 4.31

## CC(C)/C=C(/O)CF

1: C1-C2-C4-C5 127°; C4-C5-O6-H17 156°; C4-C5-C7-F8 -138°, 0.00
2: C1-C2-C4-C5 119°; C4-C5-O6-H17 6°; C4-C5-C7-F8 -103°, 0.70
3: C1-C2-C4-C5 119°; C4-C5-O6-H17 -180°; C4-C5-C7-F8 -180°, 1.18
4: C1-C2-C4-C5 -70°; C4-C5-O6-H17 -157°; C4-C5-C7-F8 141°, 3.02